Isomers (computed, isolated molecules, 298.15 K):

**C6H14N2O2 (±0.02 eV)**

isomer	relative enthalpy (eV)
CC(C)[C@@](N)(O)CC(N)=O	0.000
CC[C@@](N)(O)CNC(C)=O	0.187

**C11H18O2 (±0.01 eV)**

isomer	relative enthalpy (eV)
C=C[C@@H](OC/C=C/CO)C1CCC1	0.000
C=C[C@@H](OC/C=C\CO)C1CCC1	0.058

**C11H12O4 (±0.03 eV)**

isomer	relative enthalpy (eV)
COc1ccc(C/C(O)=C/C(=O)O)cc1	0.000
O=C[C@@H](O)CC(=O)COc1ccccc1	1.131

**C6H10O2 (±0.016 eV)**

isomer	relative enthalpy (eV)
CC[C@@H]1CCOC1=O	0.000
C=C(C)CCC(=O)O	0.176
CC(=O)CCC(C)=O	0.208
CC(=O)OCC1CC1	0.902
O=COCC1CCC1	1.123
CO[C@@H]1CC[C@H]1C=O	1.902
COC1=C[C@@H](CO)C1	2.312
C#CC[C@@H](CO)OC	2.758